# Conformers of C=C[C@H](S/C=C\B(O)O)[N+](=O)[O-], computed (isolated molecules, atoms numbered as in the SMILES, hydrogens last, from a machine-learned potential, ±0.1 kcal/mol)

conformer: shape | ΔE (kcal/mol)
- 1: C1-C2-C3-S4 110°; C2-C3-S4-C5 170°; C3-S4-C5-C6 124°; C5-C6-B7-O8 151°; C6-B7-O8-H19 178°; hydrogen bond O9-H···O12 2.09 Å | 0.00
- 2: C1-C2-C3-S4 -113°; C2-C3-S4-C5 84°; C3-S4-C5-C6 -125°; C5-C6-B7-O8 -177°; C6-B7-O8-H19 -179° | 1.66
- 3: C1-C2-C3-S4 -115°; C2-C3-S4-C5 -44°; C3-S4-C5-C6 -82°; C5-C6-B7-O8 157°; C6-B7-O8-H19 -178° | 7.02
- 4: C1-C2-C3-S4 -122°; C2-C3-S4-C5 159°; C3-S4-C5-C6 82°; C5-C6-B7-O8 22°; C6-B7-O8-H19 -175° | 7.20